**Geometry and vibrations, calculated (gas phase, Å, at the energy minimum)**

OCc1ccc(Cl)nn1, C5H5ClN2O:

14
C5H5ClN2O
H 1.6652 1.8920 0.3149
H 0.3787 -2.4274 -1.6216
C 0.5779 1.8953 0.1880
O -0.0259 2.5943 1.2389
C 0.1044 0.4678 0.0946
N -0.7753 0.0967 1.0073
H 1.2945 -0.0712 -1.6316
C 0.5730 -0.4048 -0.8987
Cl -1.5141 -3.5783 0.1641
N -1.2664 -1.1501 1.0204
H 0.3645 2.3944 -0.7623
C 0.0818 -1.6822 -0.9001
H -0.6093 1.9649 1.6842
C -0.8489 -1.9913 0.1019

Frequencies (harmonic, cm-1): 56, 106, 188, 284, 319, 381, 404, 411, 513, 516, 644, 701, 750, 834, 841, 998, 1039, 1059, 1085, 1121, 1171, 1191, 1266, 1271, 1285, 1372, 1452, 1480, 1516, 1590, 1627, 3009, 3036, 3195, 3226, 3708
Zero-point energy: 2.706 eV
Entropy at 298.15 K (vibrations below 60 cm^-1 counted as 60): 373.1 J/(mol K)
Rotational constants (GHz): 4.637, 0.728, 0.632

OCc1ccc(O)nn1, C5H6N2O2:

15
C5H6N2O2
H 2.3699 1.5655 -0.0613
N -0.3830 -1.0839 -0.3149
O 3.0002 -0.7144 -1.1398
C -0.6603 0.0847 0.2241
C 1.7758 -0.4200 -0.6717
C 1.5631 0.8507 -0.1104
N 0.8502 -1.3473 -0.7717
C 0.3025 1.1034 0.3494
H -2.2877 -1.5190 0.0627
O -2.8640 -0.8721 0.4922
H -2.0645 0.5227 1.7622
H 0.0412 2.0526 0.7963
H 2.9517 -1.6153 -1.4824
H -2.5156 1.1227 0.1680
C -2.0795 0.2696 0.6976

Frequencies (harmonic, cm-1): 62, 131, 210, 304, 384, 412, 427, 448, 502, 579, 582, 653, 757, 792, 849, 864, 996, 1040, 1057, 1109, 1124, 1201, 1213, 1268, 1270, 1308, 1358, 1432, 1476, 1504, 1521, 1627, 1651, 3008, 3035, 3194, 3224, 3703, 3772
Zero-point energy: 3.103 eV
Entropy at 298.15 K (vibrations below 60 cm^-1 counted as 60): 363.6 J/(mol K)
Rotational constants (GHz): 4.744, 1.055, 0.868

Oc1ccc(C2CC2)nn1, C7H8N2O:

18
C7H8N2O
H 0.5954 -1.4797 3.1249
H -1.6118 -0.2586 3.1107
C 0.0951 0.1826 0.1304
N -0.3600 -0.6886 -1.9569
C 0.7218 1.3107 -0.4303
H -0.1701 -0.4221 -4.1601
C -0.0079 0.0166 1.5973
H 1.1349 2.0768 0.2105
H 0.1940 -2.1726 1.4748
C 0.2216 0.3527 -2.5145
H 1.2527 2.2378 -2.3071
C -1.2324 -0.6470 2.1783
C 0.7914 1.4084 -1.7934
H 0.4334 0.8177 2.1727
O 0.2624 0.3868 -3.8602
H -1.9689 -0.9752 1.4609
N -0.4252 -0.7758 -0.6244
C 0.0736 -1.3704 2.1867

Frequencies (harmonic, cm-1): 52, 111, 175, 248, 348, 374, 437, 456, 508, 540, 591, 648, 739, 781, 801, 832, 852, 856, 927, 928, 992, 1051, 1058, 1084, 1092, 1128, 1129, 1184, 1213, 1218, 1224, 1255, 1328, 1390, 1453, 1461, 1495, 1507, 1626, 1646, 3149, 3151, 3178, 3196, 3222, 3242, 3254, 3772
Zero-point energy: 3.899 eV
Entropy at 298.15 K (vibrations below 60 cm^-1 counted as 60): 376.3 J/(mol K)
Rotational constants (GHz): 4.123, 0.812, 0.716

Oc1ccc(Cl)nn1, C4H3ClN2O:

11
C4H3ClN2O
N 0.1051 -0.6804 1.5765
Cl -1.8721 -2.3368 1.3470
H 2.2707 1.8694 0.3303
O 1.6896 1.7231 -0.4262
H -1.7905 -1.0234 -1.1794
C 0.8234 0.7659 -0.0581
C -1.0055 -0.6265 -0.5550
H -0.1950 0.7869 -1.9654
C -0.8229 -1.1046 0.7529
N 0.9454 0.2777 1.1583
C -0.1482 0.3486 -0.9807

Frequencies (harmonic, cm-1): 118, 271, 318, 405, 424, 438, 493, 571, 641, 686, 764, 851, 853, 993, 1046, 1101, 1161, 1201, 1228, 1318, 1413, 1469, 1616, 1635, 3219, 3232, 3771
Zero-point energy: 1.936 eV
Entropy at 298.15 K (vibrations below 60 cm^-1 counted as 60): 337.1 J/(mol K)
Rotational constants (GHz): 5.922, 1.048, 0.890

Sc1ccc(Br)nn1, C4H3BrN2S:

11
C4H3BrN2S
C 1.3061 0.8892 -0.2789
C -0.9859 0.3712 -0.1482
C -0.0229 1.2962 -0.4493
H -2.0391 0.5897 -0.2485
S -1.7375 -2.1119 0.7018
H -0.8137 -3.0284 1.0131
H -0.2596 2.2883 -0.8007
N 1.6739 -0.3000 0.1417
N 0.7321 -1.2070 0.4366
Br 2.6954 2.0997 -0.6665
C -0.5487 -0.8871 0.2990

Frequencies (harmonic, cm-1): 81, 184, 270, 274, 276, 329, 396, 498, 506, 637, 754, 774, 842, 912, 994, 1044, 1052, 1154, 1170, 1179, 1312, 1422, 1564, 1604, 2710, 3203, 3226
Zero-point energy: 1.758 eV
Entropy at 298.15 K (vibrations below 60 cm^-1 counted as 60): 366.8 J/(mol K)
Rotational constants (GHz): 5.836, 0.474, 0.439

Sc1ccc(Cl)nn1, C4H3ClN2S:

11
C4H3ClN2S
S -0.4624 -2.5211 1.1518
H -0.1618 0.1789 2.1164
N -0.0518 -1.0653 -1.0169
N 0.1663 0.0622 -1.7056
Cl 0.5315 2.6080 -2.0105
C 0.1555 1.3299 0.3350
H -0.4501 -3.2526 0.0317
C -0.0669 0.1784 1.0403
H 0.2464 2.2951 0.8085
C -0.1674 -1.0141 0.3043
C 0.2608 1.2005 -1.0550

Frequencies (harmonic, cm-1): 92, 212, 267, 290, 348, 356, 403, 504, 556, 641, 757, 788, 843, 912, 993, 1048, 1065, 1172, 1174, 1182, 1318, 1425, 1568, 1609, 2710, 3203, 3226
Zero-point energy: 1.777 eV
Entropy at 298.15 K (vibrations below 60 cm^-1 counted as 60): 354.9 J/(mol K)
Rotational constants (GHz): 5.849, 0.720, 0.641